Conformers (calculated, gas phase, atoms numbered as in the SMILES, hydrogens last, ±0.004 eV)

NC(=O)[C@@H](C=O)/C=C/c1ccc(Cl)cc1:

conformer,shape,relative energy (eV)
1,H16-N1-C2-O3 -163°; N1-C2-C4-C5 -40°; C2-C4-C5-O6 32°; C2-C4-C7-C8 117°; C7-C8-C9-C10 9°; hydrogen bond N1-H···O6 2.02 Å,0.000
2,H16-N1-C2-O3 4°; N1-C2-C4-C5 -129°; C2-C4-C5-O6 135°; C2-C4-C7-C8 93°; C7-C8-C9-C10 162°,0.000
3,H16-N1-C2-O3 164°; N1-C2-C4-C5 60°; C2-C4-C5-O6 -66°; C2-C4-C7-C8 143°; C7-C8-C9-C10 -165°; hydrogen bond N1-H···O6 2.21 Å,0.004
4,H16-N1-C2-O3 -172°; N1-C2-C4-C5 -21°; C2-C4-C5-O6 16°; C2-C4-C7-C8 -110°; C7-C8-C9-C10 161°; hydrogen bond N1-H···O6 1.98 Å,0.013
5,H16-N1-C2-O3 0°; N1-C2-C4-C5 111°; C2-C4-C5-O6 -124°; C2-C4-C7-C8 139°; C7-C8-C9-C10 9°,0.028

ONc1cc(COc2ncc[nH]2)c(Cl)c2nocc12:

conformer,shape,relative energy (eV)
1,H20-O1-N2-C3 132°; O1-N2-C3-C4 143°; C4-C5-C6-O7 -98°; C5-C6-O7-C8 82°; C6-O7-C8-N9 9°,0.000
2,H20-O1-N2-C3 115°; O1-N2-C3-C4 -18°; C4-C5-C6-O7 -105°; C5-C6-O7-C8 79°; C6-O7-C8-N9 7°,0.000
3,H20-O1-N2-C3 -116°; O1-N2-C3-C4 18°; C4-C5-C6-O7 100°; C5-C6-O7-C8 -83°; C6-O7-C8-N9 -9°,0.001
4,H20-O1-N2-C3 120°; O1-N2-C3-C4 -16°; C4-C5-C6-O7 45°; C5-C6-O7-C8 -174°; C6-O7-C8-N9 2°,0.044

C=C(/C=C\N(C)C)[Si](C)(C)C:

conformer,shape,relative energy (eV)
1,C1-C2-C3-C4 147°; C3-C4-N5-C6 158°; C1-C2-Si8-C9 140°,0.000
2,C1-C2-C3-C4 56°; C3-C4-N5-C6 4°; C1-C2-Si8-C9 6°,0.007
3,C1-C2-C3-C4 49°; C3-C4-N5-C6 166°; C1-C2-Si8-C9 7°,0.021
4,C1-C2-C3-C4 41°; C3-C4-N5-C6 38°; C1-C2-Si8-C9 124°,0.026

CC(=O)O[C@@H](S)Cc1ccc(C)cc1:

conformer,shape,relative energy (eV)
1,C1-C2-O4-C5 180°; C2-O4-C5-S6 78°; O4-C5-S6-H19 -74°; O4-C5-C7-C8 63°; C5-C7-C8-C9 83°,0.000
2,C1-C2-O4-C5 -177°; C2-O4-C5-S6 76°; O4-C5-S6-H19 -75°; O4-C5-C7-C8 168°; C5-C7-C8-C9 -75°,0.030
3,C1-C2-O4-C5 -178°; C2-O4-C5-S6 84°; O4-C5-S6-H19 76°; O4-C5-C7-C8 63°; C5-C7-C8-C9 -95°,0.042
4,C1-C2-O4-C5 -179°; C2-O4-C5-S6 149°; O4-C5-S6-H19 72°; O4-C5-C7-C8 -62°; C5-C7-C8-C9 82°,0.064
5,C1-C2-O4-C5 -178°; C2-O4-C5-S6 -69°; O4-C5-S6-H19 77°; O4-C5-C7-C8 47°; C5-C7-C8-C9 77°,0.070

C1CC[C@@H]2CCOCOC[C@H]2CSC1:

conformer,shape,relative energy (eV)
1,differs in other angles,0.000
2,differs in other angles,0.085
3,differs in other angles,0.187
4,differs in other angles,0.210
5,differs in other angles,0.216

C[C@@H]1CCC[C@@H]2C[C@@H](Oc3cccc(NN)c3)CC[C@@]21C#N:

conformer,shape,relative energy (eV)
1,C7-C8-O9-C10 -163°; C8-O9-C10-C11 -175°; C13-C14-N15-N16 25°; C14-N15-N16-H41 -84°; C1 on C2 equatorial; C7 on C6 equatorial; C19 on C20 axial; C21 on C20 equatorial; C5 on C6 axial; O9 on C8 equatorial; C21 on C20 axial; C2 on C20 equatorial,0.000
2,C7-C8-O9-C10 -165°; C8-O9-C10-C11 7°; C13-C14-N15-N16 -161°; C14-N15-N16-H41 91°; C1 on C2 equatorial; C7 on C6 equatorial; C19 on C20 axial; C21 on C20 equatorial; C5 on C6 axial; O9 on C8 equatorial; C21 on C20 axial; C2 on C20 equatorial,0.042
3,C7-C8-O9-C10 58°; C8-O9-C10-C11 -167°; C13-C14-N15-N16 -155°; C14-N15-N16-H41 -82°; C1 on C2 equatorial; C7 on C6 equatorial; C19 on C20 axial; C21 on C20 equatorial; C5 on C6 axial; O9 on C8 equatorial; C21 on C20 axial; C2 on C20 equatorial,0.065
4,C7-C8-O9-C10 -170°; C8-O9-C10-C11 49°; C13-C14-N15-N16 23°; C14-N15-N16-H41 92°; C1 on C2 equatorial; C7 on C6 equatorial; C19 on C20 axial; C21 on C20 equatorial; C5 on C6 axial; O9 on C8 equatorial; C21 on C20 axial; C2 on C20 equatorial,0.081
5,C7-C8-O9-C10 -172°; C8-O9-C10-C11 -131°; C13-C14-N15-N16 24°; C14-N15-N16-H41 90°; C1 on C2 equatorial; C7 on C6 equatorial; C19 on C20 axial; C21 on C20 equatorial; C5 on C6 axial; O9 on C8 equatorial; C21 on C20 axial; C2 on C20 equatorial,0.115